Computed isomers of C15H22N2O5S (gas phase, 298.15 K, ±1.4 kJ/mol):

isomer,enthalpy above the lowest of these (kJ/mol)
COC[C@H]1CC[C@H](Sc2c[nH]c(CO)n2)O[C@]2(C(=O)OC)C[C@H]12,0
COC[C@H]1CC[C@@H](Sc2c[nH]c(CO)n2)O[C@]2(C(=O)OC)C[C@H]12,4
COC[C@H]1CC[C@H](Sc2c[nH]c(CO)n2)O[C@@]2(C(=O)OC)C[C@@H]12,8
COC[C@H]1CC[C@H](Sc2c[nH]c(CO)n2)O[C@]2(C(=O)OC)C[C@@H]12,81